## Conformers of O=C(Nc1scnc1Br)c1nn[nH]n1 (calculated, gas phase, atoms numbered as in the SMILES, hydrogens last, ±0.1 kcal/mol)

| conformer | shape | ΔE (kcal/mol) |
| --- | --- | --- |
| 1 | O1-C2-N3-C4 0°; C2-N3-C4-S5 0°; O1-C2-C10-N11 180° | 0.00 |
| 2 | O1-C2-N3-C4 0°; C2-N3-C4-S5 0°; O1-C2-C10-N11 0° | 1.52 |